Heats of reaction, calculated (isolated molecules, 298.15 K, machine-learned potential, ±0.04 eV):

reaction: reaction enthalpy (eV); Gibbs energy of reaction (eV)
- Clc1ccc2cc(-c3ccccc3)oc2c1 + chlorine (ClCl) → Clc1ccc2cc(-c3ccccc3)oc2c1Cl + hydrogen chloride (Cl): -1.125; -1.096
- Clc1ccc2cc(-c3ccccc3)oc2c1 + chlorine (ClCl) → Clc1ccc2c(Cl)c(-c3ccccc3)oc2c1 + hydrogen chloride (Cl): -1.123; -1.095
- Clc1ccc2cc(Cl)oc2c1 + nitric acid (O[N+](=O)[O-]) → O=[N+]([O-])c1c(Cl)ccc2cc(Cl)oc12 + water (O): -0.822; -0.777
- Clc1ccc2cc(Cl)oc2c1 + chlorine (ClCl) → Clc1ccc2c(Cl)c(Cl)oc2c1 + hydrogen chloride (Cl): -1.112; -1.096
- Clc1ccc2ccoc2c1 + chlorine (ClCl) → Clc1ccc2c(Cl)coc2c1 + hydrogen chloride (Cl): -1.128; -1.112
- Clc1ccc2ccoc2c1 + chlorine (ClCl) → Clc1cc(Cl)c2ccoc2c1 + hydrogen chloride (Cl): -1.252; -1.233
- FC(F)(F)c1cc2ccc(Br)cc2o1 + nitric acid (O[N+](=O)[O-]) → O=[N+]([O-])c1cc2cc(C(F)(F)F)oc2cc1Br + water (O): -0.959; -0.895
- FC(F)(F)c1cc2ccc(Br)cc2o1 + nitric acid (O[N+](=O)[O-]) → O=[N+]([O-])c1c(C(F)(F)F)oc2cc(Br)ccc12 + water (O): -0.878; -0.801
- FC(F)(F)c1cc2ccccc2o1 + nitric acid (O[N+](=O)[O-]) → O=[N+]([O-])c1cccc2cc(C(F)(F)F)oc12 + water (O): -1.055; -0.991
- FC(F)(F)c1cc2ccccc2o1 + nitric acid (O[N+](=O)[O-]) → O=[N+]([O-])c1ccc2oc(C(F)(F)F)cc2c1 + water (O): -1.284; -1.222
- FC(F)(F)c1ccc2cc(C(F)(F)F)oc2c1 + methane (C) → Cc1ccc2cc(C(F)(F)F)oc2c1 + fluoroform (FC(F)F): 0.192; 0.080
- FC(F)(F)c1ccc2cc(C(F)(F)F)oc2c1 + chlorine (ClCl) → FC(F)(F)c1cc(Cl)c2cc(C(F)(F)F)oc2c1 + hydrogen chloride (Cl): -1.222; -1.196
- FC(F)(F)c1ccc2cc(Cl)oc2c1 + nitric acid (O[N+](=O)[O-]) → O=[N+]([O-])c1cc(C(F)(F)F)cc2oc(Cl)cc12 + water (O): -1.221; -1.156
- FC(F)(F)c1ccc2cc(Cl)oc2c1 + methane (C) → Cc1ccc2cc(Cl)oc2c1 + fluoroform (FC(F)F): 0.226; 0.118
- FC(F)(F)c1ccc2ccoc2c1 + chlorine (ClCl) → FC(F)(F)c1ccc2c(Cl)coc2c1 + hydrogen chloride (Cl): -1.122; -1.106
- FC(F)(F)c1ccc2ccoc2c1 + nitric acid (O[N+](=O)[O-]) → O=[N+]([O-])c1cc(C(F)(F)F)cc2occc12 + water (O): -1.239; -1.173